Binding of pairs of molecules (calculated, isolated molecules, best geometry found, against the relaxed molecules far apart, ±0.4 kJ/mol):

pair	binding energy (kJ/mol)	closest contact
CF with c1ccc2[nH]ccc2c1	21	F···H 2.09 Å
CC(=O)[O-] with [H][H]	12	O···H 2.22 Å
OCBr with O=c1cc[nH]c(=O)[nH]1	46	H···O 1.75 Å
C=C with c1cc[nH]c1	12	C···H 2.55 Å